**Electron affinities of radicals, calculated (isolated molecules, 298.15 K, ±1.8 kJ/mol)**

radical	anion	electron affinity (kJ/mol)
[NH]CC=N	N=CC[NH-]	119
C#CC=NC[CH]C#N	C#CC=NC[CH-]C#N	178
C#CCC=N[CH]C=O	C#CCC=N[CH-]C=O	202
C#CC=NCC[O]	C#CC=NCC[O-]	219
N=C[O]	N=C[O-]	277
[C]#CCC=NC	[C-]#CCC=NC	295
[C]#CCC=NCC=O	[C-]#CCC=NCC=O	316
[C]#CC=NCCO	[C-]#CC=NCCO	368
[C]#CC=NCF	[C-]#CC=NCF	370
[C]#CC=NCCC#N	[C-]#CC=NCCC#N	386